Isomers, calculated (gas phase, 298.15 K)

C10H13BN2O5 (±0.8 kcal/mol):

{"isomer": "CN(Cc1ccc([N+](=O)[O-])cc1)C(=O)CB(O)O", "delta_h_relative_to_the_lowest_isomer_listed_kcal_per_mol": 0.0}
{"isomer": "CO/C(Cc1ccc([N+](=O)[O-])cc1)=N/CB(O)O", "delta_h_relative_to_the_lowest_isomer_listed_kcal_per_mol": 22.4}

C5H12O3S2 (±0.5 kcal/mol):

{"isomer": "CSC[C@H](O)CS(C)(=O)=O", "delta_h_relative_to_the_lowest_isomer_listed_kcal_per_mol": 0.0}
{"isomer": "CS(=O)(=O)CSCCCO", "delta_h_relative_to_the_lowest_isomer_listed_kcal_per_mol": 5.3}
{"isomer": "C[S@](=O)CCCS(C)(=O)=O", "delta_h_relative_to_the_lowest_isomer_listed_kcal_per_mol": 14.3}
{"isomer": "CSCOCOC[S@](C)=O", "delta_h_relative_to_the_lowest_isomer_listed_kcal_per_mol": 33.3}

C9H16N2O (±0.2 kcal/mol):

{"isomer": "C1C[C@H]2CCN[C@]23OCC[C@@H]3N1", "delta_h_relative_to_the_lowest_isomer_listed_kcal_per_mol": 0.0}
{"isomer": "C1C[C@H]2CCN[C@@]23OCC[C@H]3N1", "delta_h_relative_to_the_lowest_isomer_listed_kcal_per_mol": 1.6}
{"isomer": "C1C[C@H]2CCN[C@]23OCC[C@H]3N1", "delta_h_relative_to_the_lowest_isomer_listed_kcal_per_mol": 2.4}
{"isomer": "C1C[C@H]2CCN[C@@]23OCC[C@@H]3N1", "delta_h_relative_to_the_lowest_isomer_listed_kcal_per_mol": 29.2}

C11H11N5O4S (±0.3 kcal/mol):

{"isomer": "CS[C@H](OC#N)[C@](O)(Nc1ncno1)c1c[nH]cc1C=O", "delta_h_relative_to_the_lowest_isomer_listed_kcal_per_mol": 0.0}
{"isomer": "CS[C@H](OC#N)[C@@](O)(Nc1ncno1)c1c[nH]cc1C=O", "delta_h_relative_to_the_lowest_isomer_listed_kcal_per_mol": 0.6}

C8H15NOS (±0.2 kcal/mol):

{"isomer": "CN(C)[C@]12CCC[C@H]1OCS2", "delta_h_relative_to_the_lowest_isomer_listed_kcal_per_mol": 0.0}
{"isomer": "CN(C)[C@]12CCC[C@@H]1OCS2", "delta_h_relative_to_the_lowest_isomer_listed_kcal_per_mol": 12.7}

C14H20N4O5S (±0.3 kcal/mol):

{"isomer": "O=C(Oc1cncnc1S(=O)(=O)[C@H]1CCCCN1)[C@H]1CNCOC1", "delta_h_relative_to_the_lowest_isomer_listed_kcal_per_mol": 0.0}
{"isomer": "O=C(Oc1cncnc1S(=O)(=O)[C@H]1CCCCN1)[C@@H]1CNCOC1", "delta_h_relative_to_the_lowest_isomer_listed_kcal_per_mol": 3.8}

C10H19NO (±0.2 kcal/mol):

{"isomer": "C1CC[C@H]2CCNCO[C@H]2CC1", "delta_h_relative_to_the_lowest_isomer_listed_kcal_per_mol": 0.0}
{"isomer": "C1CC[C@H]2CCNCO[C@@H]2CC1", "delta_h_relative_to_the_lowest_isomer_listed_kcal_per_mol": 0.2}

C10H8N2O2 (±0.6 kcal/mol):

{"isomer": "O=C(O)c1nc(-c2ccccc2)c[nH]1", "delta_h_relative_to_the_lowest_isomer_listed_kcal_per_mol": 0.0}
{"isomer": "NC(=O)c1nc(-c2ccccc2)co1", "delta_h_relative_to_the_lowest_isomer_listed_kcal_per_mol": 13.7}